Enthalpies of isomers, calculated (gas phase, 298.15 K):

C5H6F4 (±1.7 kJ/mol):

isomer	relative enthalpy (kJ/mol)
FC(F)(F)C1(F)CCC1	7.2
FC/C=C/CC(F)(F)F	0.0

C5H6BrNO (±0.8 kJ/mol):

isomer	relative enthalpy (kJ/mol)
N#C[C@H](Br)C[C@H]1CO1	0.0
N#C[C@H](Br)C[C@@H]1CO1	0.0

C8H12OS (±0.8 kJ/mol):

isomer	relative enthalpy (kJ/mol)
C=C/C=C(/C1CC1)[S@](C)=O	7.1
C=C/C=C(\C1CC1)[S@](C)=O	0.0

C7H10N4S (±0.9 kJ/mol):

isomer	relative enthalpy (kJ/mol)
C[C@]1(/N=C\n2cnnc2)C[C@H]1S	20.8
C[C@]1(/N=C\n2cnnc2)C[C@@H]1S	19.3
C[C@]1(/N=C/n2cnnc2)C[C@@H]1S	1.2
C[C@]1(/N=C/n2cnnc2)C[C@H]1S	0.0

C15H27N (±1.1 kJ/mol):

isomer	relative enthalpy (kJ/mol)
C1CCC[C@]23CCCC[C@@H]2NCC[C@H]3CC1	26.0
C1CCC[C@]23CCCC[C@H]2NCC[C@H]3CC1	23.9
C1CCC[C@]23CCCC[C@H]2NCC[C@@H]3CC1	10.3
C1CCC[C@]23CCCC[C@@H]2NCC[C@@H]3CC1	0.0

C18H24N2S (±4 kJ/mol):

isomer	relative enthalpy (kJ/mol)
C[C@H]1Cc2[nH]cnc2C[C@H](C#C[C@H]2C[C@@H]3CCCC[C@@H]32)S1	187.1
CC(C)(C)/C(CC(C)(C)c1cscn1)=N/c1ccccc1	17.7
C(=N\[C@H]1CC[C@H]2CSC[C@H]21)/c1cnc2c(c1)CCCCC2	0.0

C8H9Br (±0.8 kJ/mol):

isomer	relative enthalpy (kJ/mol)
C#C[C@H]1C=CCC[C@H]1Br	4.1
C#C[C@H]1C=CCC[C@@H]1Br	0.0

C14H17NOSSi (±3 kJ/mol):

isomer	relative enthalpy (kJ/mol)
CC(=O)c1ccc([Si](C)(C)CS)c2cccnc12	47.6
C[Si](C)(C)c1ccc(C(=O)Nc2ccccc2)s1	0.0